Reaction energies, calculated (isolated molecules, 298.15 K, ±0.02 eV)

reaction: heat of reaction (eV)
CC(=O)CCCCBr + O ⇌ CC(O)(O)CCCCBr: -0.182
CC(=O)CCCCBr + [H][H] ⇌ CC(O)CCCCBr: -0.538
COC1CCCCC1S + ClCl ⇌ SC1CCCCC1OCCl + Cl: -1.414
COC1CCCCC1S + ClCl ⇌ COC1CCCCC1(S)Cl + Cl: -1.257
C=Cc1nncs1 + C=CC=C ⇌ C1=CCC(c2nncs2)CC1: -1.670
C=Cc1nncs1 + O ⇌ CC(O)c1nncs1: -0.415
O=C(CF)C1CO1 + ClCl ⇌ O=C(C(F)Cl)C1CO1 + Cl: -1.189
O=C(CF)C1CO1 + C ⇌ CC(=O)C1CO1 + CF: 0.004